Calculated bond dissociation enthalpies of C#Cc1cc2ccc(OC)cc2o1 (gas phase, 298.15 K, ±0.02 eV)

bond	radicals formed	bond dissociation enthalpy (eV)
C-C	[C]#C + COc1ccc2c[c]oc2c1	6.362
C-H	[C]#Cc1cc2ccc(OC)cc2o1 + [H]	5.343
C-H	C#Cc1[c]c2ccc(OC)cc2o1 + [H]	5.227
C-H	C#Cc1cc2ccc(OC)[c]c2o1 + [H]	5.007
C-H	C#Cc1cc2c[c]c(OC)cc2o1 + [H]	4.934
C-H	C#Cc1cc2[c]cc(OC)cc2o1 + [H]	4.925
C-O	C#Cc1cc2cc[c]cc2o1 + C[O]	4.424
C-H	C#Cc1cc2ccc(O[CH2])cc2o1 + [H]	4.241
C-O	C#Cc1cc2ccc([O])cc2o1 + [CH3]	2.673